**Electron affinities of radicals (calculated, gas phase, 298.15 K, machine-learned potential, ±0.4 kcal/mol)**

radical: anion; electron affinity (kcal/mol)
[NH]C=CO: [NH-]C=CO; 19.0
NC=C[O]: NC=C[O-]; 25.0